Geometry and vibrations (calculated, isolated molecules, Å, at the energy minimum):

C#CC[C@@H](N)C(=O)NCC=O, C7H10N2O2

21
C#CC[C@@H](N)C(=O)NCC=O
C -0.5682 -0.7105 0.2530
O -0.5026 -1.7172 0.9424
H 2.9792 1.7081 2.1657
C 1.9484 1.4552 2.1892
C 0.7833 1.1503 2.2494
N -0.8907 1.7099 -0.1006
H -0.7905 -0.1218 2.7996
N -0.1755 -0.6715 -1.0325
H -0.2619 0.1916 -1.5476
O 0.7870 -0.4068 -3.5384
H -1.2087 1.5951 2.7140
C -0.6346 0.7988 2.2393
H -0.3534 -2.6426 -1.7429
H 0.0324 2.0918 0.0739
H -2.2206 0.4384 0.8503
C 0.3773 -1.8307 -1.6627
H 1.2074 -2.2395 -1.0789
C -1.1417 0.5966 0.8024
H 1.3202 -2.3456 -3.5896
H -1.5563 2.4532 0.0547
C 0.8696 -1.5027 -3.0407

Harmonic vibrations (cm^-1): 22, 54, 69, 109, 131, 144, 217, 243, 272, 294, 322, 350, 372, 517, 560, 601, 643, 658, 662, 703, 728, 798, 851, 899, 918, 947, 967, 1065, 1096, 1123, 1170, 1205, 1236, 1250, 1252, 1300, 1361, 1381, 1413, 1419, 1471, 1485, 1554, 1665, 1734, 1787, 2173, 2962, 3020, 3049, 3057, 3069, 3117, 3462, 3491, 3590, 3593
Zero-point energy: 105.2 kcal/mol
Entropy at 298.15 K (vibrations below 60 cm^-1 counted as 60): 454.8 J/(mol K)
Rotational constants (GHz): 1.769, 0.613, 0.583

CO[C@@]12CCOC[C@@]1([Si](C)(C)C)[C@@H](F)[C@@H](NN)CN2, C12H26FN3O2Si

45
CO[C@@]12CCOC[C@@]1([Si](C)(C)C)[C@@H](F)[C@@H](NN)CN2
H -2.7442 -0.9160 -0.7182
H 2.3306 -1.4662 0.4768
H -2.8974 0.6971 -1.4309
H 1.7803 0.7694 -2.6999
H 1.1068 3.5756 -0.7662
H -2.4963 0.9674 0.8732
Si 1.4521 1.2244 -0.2415
H 0.9634 -0.0219 3.9634
H 3.3037 2.5116 0.6607
N -0.5066 -1.2173 -3.9595
H 3.0463 0.0085 -1.7326
C 1.3777 -1.3249 0.9902
H -0.6230 0.6645 -2.2106
H -0.1163 3.0521 0.3978
H 0.0440 1.4293 2.1857
H -3.3036 -0.8507 1.6781
H 0.9047 -2.3003 1.1184
C 0.5718 -0.4807 3.0573
N -1.5654 -0.9713 -3.0259
H -0.3099 2.6636 -1.3016
O 1.7022 -0.7645 2.2539
F -0.3372 -2.3786 -1.0111
C -0.8151 -0.1680 1.0307
H -1.2847 0.6139 2.9941
H 0.9434 -1.0943 -1.8066
H 3.4300 0.8413 1.2337
C -2.5315 -1.5296 2.0525
C 0.4230 2.7640 -0.5034
O -1.3574 -1.4830 1.2782
H -0.9215 -1.2439 -4.8798
C 2.4117 0.8928 -1.8194
C 0.4517 -0.4012 0.1825
C 0.0746 -1.0407 -1.1526
H 2.3063 1.9469 2.0033
H -2.9072 -2.5470 1.9789
H -2.3474 -1.3016 3.1060
H -1.9564 -1.8531 -2.7120
C 2.7373 1.6593 1.0456
C -0.4099 0.4540 2.3596
H 3.0695 1.7462 -1.9985
C -1.0459 -0.2774 -1.8591
N -1.7259 0.6635 0.2934
H -0.0804 -2.1222 -3.7879
C -2.2112 0.0202 -0.9254
H 0.0635 -1.4112 3.3286

Harmonic vibrations (cm^-1): 55, 62, 98, 103, 118, 124, 162, 171, 179, 185, 202, 209, 211, 221, 227, 236, 237, 248, 259, 264, 279, 314, 320, 330, 350, 362, 367, 392, 403, 464, 502, 545, 583, 594, 629, 654, 678, 688, 695, 696, 716, 742, 780, 786, 812, 832, 844, 862, 865, 878, 881, 901, 946, 973, 986, 990, 1045, 1064, 1081, 1101, 1109, 1124, 1130, 1146, 1177, 1178, 1181, 1197, 1209, 1219, 1227, 1243, 1273, 1292, 1293, 1297, 1303, 1307, 1323, 1330, 1351, 1375, 1382, 1383, 1412, 1419, 1430, 1449, 1454, 1458, 1464, 1471, 1474, 1479, 1491, 1492, 1501, 1506, 1511, 1513, 1518, 1521, 1673, 2990, 2998, 3018, 3020, 3025, 3026, 3038, 3046, 3056, 3080, 3087, 3096, 3098, 3101, 3104, 3107, 3109, 3111, 3112, 3126, 3135, 3135, 3459, 3482, 3536, 3578
Zero-point energy: 245.1 kcal/mol
Entropy at 298.15 K (vibrations below 60 cm^-1 counted as 60): 611.8 J/(mol K)
Rotational constants (GHz): 0.443, 0.367, 0.274

CO[C@@]12CCOC[C@@]1([Si](C)(C)C)[C@H](F)[C@H](NN)CN2, C12H26FN3O2Si

45
CO[C@@]12CCOC[C@@]1([Si](C)(C)C)[C@H](F)[C@H](NN)CN2
C -1.3437 -0.0820 1.8006
H -0.7559 -2.8386 0.9633
H 0.8236 -2.4864 1.6966
C -0.4873 1.2397 -2.9068
Si 0.7066 -1.6922 -0.6913
N 0.3666 0.3639 3.4195
C -1.4827 0.6324 -1.9278
H -2.8376 2.6618 -0.5967
H 2.7012 -1.5333 -2.1614
C 1.3115 0.9531 -1.4567
H -2.1378 0.2803 2.4538
O 0.8098 0.6854 -2.7538
F 1.9790 -0.3005 1.4273
C 0.9995 0.6270 1.0026
N -1.7770 -0.0318 0.3971
C 0.4885 0.2189 -0.3870
C 0.3169 -2.7830 0.7806
O -0.8608 2.1418 -0.1663
H -0.3505 1.7931 2.1502
H 3.1917 -1.5481 -0.4590
H 2.6784 -3.0392 -1.2511
C -0.9583 0.7232 -0.4992
H -2.4716 2.4075 1.1236
H 0.6863 -0.5983 3.3890
C -0.0900 0.7402 2.0950
H 1.2828 2.0312 -1.2639
H 1.4390 1.2394 4.8366
C -2.0707 2.7756 0.1744
H 2.3291 0.8446 3.5184
H -0.1781 -1.8735 -3.0254
H -0.4356 2.3239 -2.7646
H -1.6741 -0.4044 -2.1798
C -0.3222 -2.4036 -2.0853
H -0.7871 1.0354 -3.9326
H 0.0132 -3.4345 -2.2276
H -2.4326 1.1672 -2.0021
H 2.3489 0.6258 -1.4451
H -1.3850 -2.4385 -1.8473
H 1.5299 1.5775 0.9497
H -2.7507 0.2191 0.3134
H -1.8461 3.8337 0.2813
H -1.1530 -1.1176 2.0846
H 0.6550 -3.7911 0.5278
N 1.4390 1.2201 3.8273
C 2.4920 -1.9655 -1.1819

Harmonic vibrations (cm^-1): 49, 74, 98, 110, 114, 127, 147, 161, 178, 187, 194, 213, 215, 221, 237, 243, 246, 262, 282, 290, 290, 300, 313, 338, 354, 359, 374, 384, 428, 457, 508, 528, 581, 602, 624, 641, 672, 688, 689, 693, 699, 716, 769, 778, 794, 833, 850, 857, 862, 865, 877, 910, 928, 975, 998, 1007, 1040, 1054, 1086, 1104, 1111, 1129, 1133, 1151, 1162, 1182, 1183, 1202, 1218, 1227, 1231, 1250, 1274, 1275, 1279, 1288, 1308, 1317, 1332, 1334, 1357, 1370, 1378, 1385, 1391, 1417, 1424, 1463, 1467, 1469, 1472, 1476, 1478, 1486, 1489, 1495, 1503, 1508, 1515, 1519, 1521, 1529, 1668, 2999, 3010, 3016, 3023, 3027, 3028, 3049, 3051, 3059, 3075, 3084, 3100, 3103, 3105, 3107, 3117, 3123, 3128, 3129, 3133, 3138, 3169, 3466, 3479, 3564, 3584
Zero-point energy: 245.5 kcal/mol
Entropy at 298.15 K (vibrations below 60 cm^-1 counted as 60): 608.8 J/(mol K)
Rotational constants (GHz): 0.452, 0.364, 0.274

CO[C@@]12CCOC[C@]1([Si](C)(C)C)[C@@H](F)[C@@H](NN)CN2, C12H26FN3O2Si

45
CO[C@@]12CCOC[C@]1([Si](C)(C)C)[C@@H](F)[C@@H](NN)CN2
H 2.7795 4.7298 -0.8872
H 1.8487 -2.2652 -1.1855
C -2.3865 -0.4915 -0.0757
H -2.0233 1.5171 -1.5730
H -1.4262 -3.0835 1.3829
N -1.2384 1.4314 -0.9428
H 3.0182 -1.0993 1.5049
C 1.2181 -2.8330 -0.5055
H 0.3570 -3.1972 -1.0634
C 0.0167 -0.0291 0.5745
N 2.2015 2.8520 -0.6450
H -0.7200 -1.4244 -3.4897
H 1.7804 -3.6968 -0.1414
H -2.3071 -1.5734 0.0240
C -1.0414 0.0550 -0.5530
O -0.5149 -0.7562 -1.6106
F 2.0793 0.1862 -0.6484
C -0.0466 2.0822 -1.4679
C 2.1919 -1.5484 2.0558
H 0.4658 2.8215 0.4557
H 0.4200 1.5213 -2.2885
C 0.9379 2.2148 -0.3178
H -1.4333 0.1737 -3.2340
H 1.8374 0.9767 1.1712
H -0.8432 -2.3337 2.8629
H -3.1559 -0.2802 -0.8225
H 1.9283 4.1738 -2.1635
H 2.5280 -2.5195 2.4249
C 1.2387 0.8468 0.2675
C -1.2843 -0.8148 -2.7892
H -0.3215 3.0727 -1.8263
C -2.8050 0.1191 1.2500
N 1.9803 4.1717 -1.1510
H -2.2591 -1.2810 -2.6276
C -0.6044 0.5508 1.8661
H 2.6980 2.2793 -1.3167
H -0.7868 1.6245 1.7430
H -3.7070 -0.3596 1.6257
H 1.9835 -0.9278 2.9288
O -1.8118 -0.0785 2.2353
Si 0.6897 -1.8097 0.9618
C -0.5287 -2.8322 1.9481
H 0.0796 0.4161 2.7042
H -2.9973 1.1900 1.1260
H -0.0359 -3.7712 2.2129

Harmonic vibrations (cm^-1): 40, 69, 84, 95, 108, 141, 143, 147, 175, 177, 180, 196, 204, 206, 216, 222, 229, 241, 248, 257, 268, 282, 310, 333, 344, 348, 370, 408, 433, 442, 490, 530, 558, 617, 630, 664, 670, 689, 695, 700, 710, 725, 774, 784, 787, 826, 864, 864, 869, 881, 909, 925, 955, 973, 997, 1010, 1024, 1059, 1080, 1105, 1116, 1124, 1137, 1153, 1164, 1178, 1180, 1195, 1203, 1218, 1236, 1255, 1280, 1284, 1287, 1292, 1296, 1309, 1323, 1345, 1365, 1371, 1374, 1392, 1396, 1413, 1424, 1452, 1458, 1462, 1465, 1472, 1473, 1478, 1480, 1499, 1500, 1506, 1507, 1512, 1515, 1518, 1677, 2982, 3002, 3002, 3013, 3026, 3026, 3028, 3040, 3062, 3063, 3079, 3088, 3100, 3102, 3103, 3105, 3112, 3114, 3119, 3132, 3136, 3147, 3466, 3506, 3545, 3578
Zero-point energy: 244.8 kcal/mol
Entropy at 298.15 K (vibrations below 60 cm^-1 counted as 60): 621.2 J/(mol K)
Rotational constants (GHz): 0.464, 0.311, 0.276

C/C(=C/B(O)O)c1ccc([N+](=O)[O-])cc1, C9H10BNO4

25
C/C(=C/B(O)O)c1ccc([N+](=O)[O-])cc1
C 1.1165 0.8516 1.9473
C 1.1769 -1.4541 1.1897
B -2.5602 -0.5721 -1.2676
C 0.5655 1.2278 0.7312
O 2.2384 -0.0165 4.2520
H 1.3142 1.5684 2.7284
C -1.4836 0.2944 -1.9984
C -0.2753 0.6978 -1.5690
H 1.4257 -2.4839 1.3917
O 2.2002 -2.0865 3.6132
H -1.7753 0.6496 -2.9828
C 0.3018 0.2791 -0.2630
C 0.6116 1.5992 -2.3815
H -4.2834 -1.4181 -1.4948
C 1.4121 -0.4875 2.1531
H 1.5605 1.1059 -2.5985
C 0.6224 -1.0603 -0.0221
O -3.6575 -0.9005 -2.0061
H 0.1331 1.8744 -3.3180
H -1.7227 -0.7505 0.4940
O -2.5199 -1.0035 0.0268
N 1.9954 -0.8950 3.4383
H 0.4314 -1.7957 -0.7910
H 0.3219 2.2665 0.5562
H 0.8501 2.5097 -1.8291

Harmonic vibrations (cm^-1): 22, 39, 47, 62, 133, 136, 156, 193, 213, 246, 276, 327, 378, 418, 423, 502, 519, 528, 557, 575, 600, 605, 643, 676, 712, 754, 776, 836, 858, 869, 875, 896, 988, 1000, 1015, 1033, 1034, 1048, 1067, 1089, 1119, 1134, 1196, 1208, 1308, 1333, 1338, 1386, 1398, 1415, 1428, 1431, 1486, 1493, 1532, 1584, 1643, 1647, 1683, 3031, 3092, 3131, 3138, 3194, 3197, 3234, 3234, 3855, 3864
Zero-point energy: 118.4 kcal/mol
Entropy at 298.15 K (vibrations below 60 cm^-1 counted as 60): 499.1 J/(mol K)
Rotational constants (GHz): 1.157, 0.312, 0.272

C/C(=C\B(O)O)c1ccc([N+](=O)[O-])cc1, C9H10BNO4

25
C/C(=C\B(O)O)c1ccc([N+](=O)[O-])cc1
H 1.4800 0.6751 -4.9637
N -1.3112 -0.3051 4.3518
O 0.7753 2.5502 -3.7524
O 1.2748 0.3065 -4.1013
C 0.3003 0.8040 1.1838
H 0.9200 1.6156 0.8310
H 0.1053 1.8505 -1.2000
C 0.3798 -0.1924 -1.1177
H -1.0764 -2.1115 0.1430
C 0.4268 0.9846 -1.7758
C -0.8028 -1.2975 0.7977
O -0.9818 0.6311 5.0654
H 0.4584 3.1962 -3.1221
H 0.1656 1.5719 3.1961
C 0.7198 -1.5181 -1.7363
C -0.8734 -0.2794 2.9519
C -0.0491 -0.2270 0.3038
O -1.9792 -1.2604 4.7193
H 1.3881 -2.0779 -1.0815
H 1.1820 -1.3947 -2.7080
B 0.8388 1.2771 -3.2500
H -0.1811 -2.1207 -1.8652
H -1.8241 -2.1387 2.5039
C -1.2290 -1.3265 2.1179
C -0.1067 0.7870 2.5086

Harmonic vibrations (cm^-1): 26, 39, 54, 66, 78, 145, 168, 206, 215, 262, 300, 333, 382, 419, 428, 493, 514, 518, 537, 558, 577, 640, 664, 667, 706, 767, 777, 821, 850, 867, 870, 906, 986, 991, 999, 1019, 1032, 1045, 1063, 1098, 1128, 1135, 1203, 1253, 1314, 1336, 1342, 1385, 1396, 1411, 1432, 1444, 1493, 1504, 1533, 1582, 1644, 1648, 1672, 3039, 3096, 3104, 3187, 3200, 3208, 3234, 3235, 3849, 3896
Zero-point energy: 118.6 kcal/mol
Entropy at 298.15 K (vibrations below 60 cm^-1 counted as 60): 500.9 J/(mol K)
Rotational constants (GHz): 1.864, 0.225, 0.206